Electron affinities of radicals (calculated, gas phase, 298.15 K, machine-learned potential, ±2 kJ/mol):

radical	anion	electron affinity (kJ/mol)
COC[N]c1cccc(C)c1	COC[N-]c1cccc(C)c1	177.1